Computed electron affinities of radicals (isolated molecules, 298.15 K, ±0.5 kcal/mol)

radical: anion, electron affinity (kcal/mol)
[CH2]C(=O)Oc1ccccc1OC: [CH2-]C(=O)Oc1ccccc1OC, 49.4